## Calculated molecules in contact (gas phase, best geometry found, against the relaxed molecules far apart, ±0.4 kJ/mol)

pair: energy gained on contact (kJ/mol); closest contact
CNCC(=O)O with acetonitrile, CC#N: 38.3; H···N 2.27 Å
COC[C@@H](O)S with 2-pyridone, O=c1cccc[nH]1: 52.0; H···O 1.80 Å

19
CNCC(=O)O and CC#N, energy gained on contact 38.3 kJ/mol
C 2.1546 -1.9282 -0.7599
N 0.9539 -1.1166 -0.6030
C 1.2398 0.2886 -0.3568
C 0.0486 1.1479 -0.7449
O -0.1101 2.2808 -0.3718
O -0.8141 0.5334 -1.5570
H 1.8696 -2.9664 -0.9109
H 2.8257 -1.8731 0.1028
H 2.7015 -1.5946 -1.6404
H 0.4041 -1.4643 0.1753
H 1.5065 0.5254 0.6748
H 2.0699 0.5976 -0.9952
H -0.4622 -0.3790 -1.6400
C -2.7032 1.3817 1.3838
C -1.8244 0.2332 1.5594
N -1.1083 -0.6668 1.6722
H -2.8847 1.8562 2.3442
H -2.2193 2.0870 0.7108
H -3.6477 1.0571 0.9564